**Computed isomers (gas phase, 298.15 K, from a machine-learned potential, ±1.2 kJ/mol)**

C13H22N2OSSi:

| isomer | ΔH relative to the lowest isomer listed (kJ/mol) |
| --- | --- |
| CC(=O)N[C@@H]1S[C@@H]([Si](C)(C)C)[C@H](C)c2cc[nH]c21 | 4.8 |
| CC(=O)N[C@@H]1S[C@H]([Si](C)(C)C)[C@H](C)c2cc[nH]c21 | 7.5 |
| CC(=O)N[C@@H]1S[C@H]([Si](C)(C)C)[C@@H](C)c2cc[nH]c21 | 12.5 |
| CC(=O)N[C@@H]1S[C@@H]([Si](C)(C)C)[C@@H](C)c2cc[nH]c21 | 0.0 |

C13H20N4O:

| isomer | ΔH relative to the lowest isomer listed (kJ/mol) |
| --- | --- |
| NN[C@@H]1CCCCCN1/C=N\c1ccccc1O | 19.1 |
| NN[C@@H]1CCCCCN1/C=N/c1ccccc1O | 0.0 |